Bond lengths and angles, calculated (gas phase, atoms numbered as in the SMILES, hydrogens last):

N#CCCOc1ccccc1CN:

bond	length (Å)
N1#C2	1.156
C2-C3	1.463
C3-C4	1.518
C4-O5	1.409
O5-C6	1.369
C6:C7	1.389
C7:C8	1.395
C8:C9	1.384
C9:C10	1.394
C10:C11	1.388
C11-C12	1.509
C12-N13	1.461
C11:C6	1.402
C3-H14	1.089
C3-H15	1.089
C4-H16	1.093
C4-H17	1.092
C7-H18	1.079
C8-H19	1.081
C9-H20	1.080
C10-H21	1.083
C12-H22	1.090
C12-H23	1.090
N13-H24	1.012
N13-H25	1.012

angle	value (degrees)
N1-C2-C3	178.3
C2-C3-C4	110.9
C3-C4-O5	106.4
C4-O5-C6	117.6
O5-C6-C7	123.7
O5-C6-C11	115.0
C7-C6-C11	121.3
C6-C7-C8	119.4
C7-C8-C9	120.4
C8-C9-C10	119.3
C9-C10-C11	121.7
C10-C11-C12	121.6
C10-C11-C6	117.9
C12-C11-C6	120.4

CS(=O)(=O)[C@H]1CC[C@H](C(F)(F)F)C1=O:

bond	length (Å)
C1-S2	1.761
S2=O3	1.432
S2=O4	1.437
S2-C5	1.796
C5-C6	1.530
C6-C7	1.539
C7-C8	1.532
C8-C9	1.512
C9-F10	1.345
C9-F11	1.337
C9-F12	1.329
C8-C13	1.533
C13=O14	1.202
C13-C5	1.528
C1-H15	1.086
C1-H16	1.086
C1-H17	1.088
C5-H18	1.088
C6-H19	1.088
C6-H20	1.088
C7-H21	1.087
C7-H22	1.087
C8-H23	1.088

angle	value (degrees)
C1-S2-O3	108.6
C1-S2-O4	108.8
C1-S2-C5	103.9
O3-S2-O4	119.8
O3-S2-C5	107.8
O4-S2-C5	106.8
S2-C5-C6	109.6
S2-C5-C13	108.6
C6-C5-C13	105.2
C5-C6-C7	105.1
C6-C7-C8	105.8
C7-C8-C9	112.5
C7-C8-C13	105.0
C9-C8-C13	109.9

CS(=O)(=O)[C@H]1CC[C@@H](C(F)(F)F)C1=O:

bond	length (Å)
C1-S2	1.761
S2=O3	1.434
S2=O4	1.433
S2-C5	1.797
C5-C6	1.533
C6-C7	1.535
C7-C8	1.527
C8-C9	1.508
C9-F10	1.332
C9-F11	1.333
C9-F12	1.341
C8-C13	1.529
C13=O14	1.202
C13-C5	1.530
C1-H15	1.085
C1-H16	1.088
C1-H17	1.086
C5-H18	1.089
C6-H19	1.090
C6-H20	1.088
C7-H21	1.086
C7-H22	1.089
C8-H23	1.094

angle	value (degrees)
C1-S2-O3	108.9
C1-S2-O4	108.5
C1-S2-C5	104.4
O3-S2-O4	119.9
O3-S2-C5	107.2
O4-S2-C5	106.8
S2-C5-C6	109.1
S2-C5-C13	110.9
C6-C5-C13	105.0
C5-C6-C7	104.8
C6-C7-C8	103.7
C7-C8-C9	114.9
C7-C8-C13	104.4
C9-C8-C13	113.5

NCCC(=O)Nc1cccc(C2CC2)c1:

bond	length (Å)
N1-C2	1.469
C2-C3	1.524
C3-C4	1.523
C4=O5	1.218
C4-N6	1.362
N6-C7	1.403
C7:C8	1.395
C8:C9	1.392
C9:C10	1.388
C10:C11	1.395
C11-C12	1.492
C12-C13	1.503
C13-C14	1.505
C11:C15	1.389
C15:C7	1.398
C14-C12	1.502
N1-H16	1.012
N1-H17	1.011
C2-H18	1.090
C2-H19	1.093
C3-H20	1.088
C3-H21	1.094
N6-H22	1.016
C8-H23	1.076
C9-H24	1.081
C10-H25	1.082
C12-H26	1.083
C13-H27	1.079
C13-H28	1.080
C14-H29	1.080
C14-H30	1.079
C15-H31	1.084

angle	value (degrees)
N1-C2-C3	111.1
C2-C3-C4	116.4
C3-C4-O5	120.9
C3-C4-N6	114.1
O5-C4-N6	125.0
C4-N6-C7	128.5
N6-C7-C8	123.9
N6-C7-C15	116.5
C8-C7-C15	119.7
C7-C8-C9	118.8
C8-C9-C10	121.5
C9-C10-C11	119.9
C10-C11-C12	120.8
C10-C11-C15	118.8

CC(C)(C)[C@H]1C=C(C=O)C1:

bond	length (Å)
C1-C2	1.527
C2-C3	1.526
C2-C4	1.528
C2-C5	1.532
C5-C6	1.517
C6=C7	1.347
C7-C8	1.458
C8=O9	1.213
C7-C10	1.512
C10-C5	1.569
C1-H11	1.090
C1-H12	1.091
C1-H13	1.090
C3-H14	1.091
C3-H15	1.091
C3-H16	1.091
C4-H17	1.091
C4-H18	1.091
C4-H19	1.091
C5-H20	1.094
C6-H21	1.082
C8-H22	1.104
C10-H23	1.088
C10-H24	1.088

angle	value (degrees)
C1-C2-C3	109.7
C1-C2-C4	109.1
C1-C2-C5	111.7
C3-C2-C4	109.5
C3-C2-C5	108.5
C4-C2-C5	108.3
C2-C5-C6	118.5
C2-C5-C10	119.1
C6-C5-C10	86.0
C5-C6-C7	93.7
C6-C7-C8	132.2
C6-C7-C10	94.7
C8-C7-C10	133.1
C7-C8-O9	123.6

C=C(C)C/C(O)=C\C(F)F:

bond	length (Å)
C1=C2	1.336
C2-C3	1.498
C2-C4	1.508
C4-C5	1.505
C5-O6	1.360
C5=C7	1.336
C7-C8	1.475
C8-F9	1.365
C8-F10	1.367
C1-H11	1.081
C1-H12	1.082
C3-H13	1.091
C3-H14	1.091
C3-H15	1.087
C4-H16	1.088
C4-H17	1.092
O6-H18	0.964
C7-H19	1.081
C8-H20	1.087

angle	value (degrees)
C1-C2-C3	123.0
C1-C2-C4	121.0
C3-C2-C4	116.0
C2-C4-C5	110.6
C4-C5-O6	114.3
C4-C5-C7	127.7
O6-C5-C7	118.0
C5-C7-C8	124.8
C7-C8-F9	110.3
C7-C8-F10	110.5
F9-C8-F10	105.7